**Conformers, computed (isolated molecules, atoms numbered as in the SMILES, hydrogens last, ±0.4 kJ/mol)**

C=Cc1ccc2cc(NC(C)=O)oc2c1

conformer,shape,energy above the lowest (kJ/mol)
1,C1-C2-C3-C4 178°; C7-C8-N9-C10 0°; C8-N9-C10-C11 179°,0.00
2,C1-C2-C3-C4 1°; C7-C8-N9-C10 0°; C8-N9-C10-C11 178°,0.09
3,C1-C2-C3-C4 0°; C7-C8-N9-C10 2°; C8-N9-C10-C11 177°,0.15
4,C1-C2-C3-C4 -176°; C7-C8-N9-C10 2°; C8-N9-C10-C11 1°,9.84
5,C1-C2-C3-C4 -2°; C7-C8-N9-C10 -1°; C8-N9-C10-C11 -1°,10.01

CC(=O)CC(=O)C[C@@H](O)C(C)=O

conformer,shape,energy above the lowest (kJ/mol)
1,C1-C2-C4-C5 -174°; C2-C4-C5-O6 101°; C4-C5-C7-C8 173°; C5-C7-C8-O9 153°; C7-C8-O9-H21 126°; hydrogen bond O9-H···O12 1.94 Å,0.00
2,C1-C2-C4-C5 73°; C2-C4-C5-O6 -1°; C4-C5-C7-C8 108°; C5-C7-C8-O9 -61°; C7-C8-O9-H21 133°; hydrogen bond O9-H···O12 1.96 Å,0.45
3,C1-C2-C4-C5 93°; C2-C4-C5-O6 -102°; C4-C5-C7-C8 102°; C5-C7-C8-O9 -61°; C7-C8-O9-H21 133°; hydrogen bond O9-H···O12 1.96 Å,0.78
4,C1-C2-C4-C5 110°; C2-C4-C5-O6 -110°; C4-C5-C7-C8 41°; C5-C7-C8-O9 52°; C7-C8-O9-H21 122°; hydrogen bond O9-H···O12 1.99 Å,1.11
5,C1-C2-C4-C5 177°; C2-C4-C5-O6 115°; C4-C5-C7-C8 -36°; C5-C7-C8-O9 -47°; C7-C8-O9-H21 134°; hydrogen bond O9-H···O12 2.02 Å,2.68

CNc1[nH]nnc1C(C)(C)CN(C)C

conformer,shape,energy above the lowest (kJ/mol)
1,C1-N2-C3-N4 18°; N6-C7-C8-C9 3°; C7-C8-C11-N12 -65°; C8-C11-N12-C13 134°; hydrogen bond N2-H···N12 2.02 Å,0.00
2,C1-N2-C3-N4 19°; N6-C7-C8-C9 127°; C7-C8-C11-N12 -61°; C8-C11-N12-C13 119°; hydrogen bond N2-H···N12 2.06 Å,0.16
3,C1-N2-C3-N4 -28°; N6-C7-C8-C9 55°; C7-C8-C11-N12 -79°; C8-C11-N12-C13 73°,17.41
4,C1-N2-C3-N4 23°; N6-C7-C8-C9 -117°; C7-C8-C11-N12 -76°; C8-C11-N12-C13 69°,20.10
5,C1-N2-C3-N4 27°; N6-C7-C8-C9 -118°; C7-C8-C11-N12 -78°; C8-C11-N12-C13 69°,20.11

CC(=O)O[C@@H](c1ccccc1)[N+](=O)[O-]

conformer,shape,energy above the lowest (kJ/mol)
1,C1-C2-O4-C5 175°; C2-O4-C5-C6 172°; O4-C5-C6-C7 -146°; O4-C5-N12-O13 163°,0.00
2,C1-C2-O4-C5 177°; C2-O4-C5-C6 172°; O4-C5-C6-C7 -138°; O4-C5-N12-O13 164°,0.17
3,C1-C2-O4-C5 -179°; C2-O4-C5-C6 89°; O4-C5-C6-C7 -137°; O4-C5-N12-O13 -33°,12.26
4,C1-C2-O4-C5 -180°; C2-O4-C5-C6 -63°; O4-C5-C6-C7 97°; O4-C5-N12-O13 8°,22.59

O=C(COC(F)(F)F)/N=C/CCO

conformer,shape,energy above the lowest (kJ/mol)
1,O1-C2-C3-O4 167°; C2-C3-O4-C5 108°; C3-O4-C5-F6 -55°; O1-C2-N9-C10 -48°; N9-C10-C11-C12 8°; hydrogen bond O13-H···N9 2.20 Å,0.00
2,O1-C2-C3-O4 157°; C2-C3-O4-C5 -87°; C3-O4-C5-F6 173°; O1-C2-N9-C10 -65°; N9-C10-C11-C12 112°,4.04
3,O1-C2-C3-O4 -7°; C2-C3-O4-C5 -93°; C3-O4-C5-F6 173°; O1-C2-N9-C10 42°; N9-C10-C11-C12 1°,5.67
4,O1-C2-C3-O4 4°; C2-C3-O4-C5 95°; C3-O4-C5-F6 -173°; O1-C2-N9-C10 -46°; N9-C10-C11-C12 133°,6.52
5,O1-C2-C3-O4 -1°; C2-C3-O4-C5 178°; C3-O4-C5-F6 -60°; O1-C2-N9-C10 3°; N9-C10-C11-C12 119°,10.84

O=C(COC(F)(F)F)/N=C\CCO

conformer,shape,energy above the lowest (kJ/mol)
1,O1-C2-C3-O4 -160°; C2-C3-O4-C5 88°; C3-O4-C5-F6 65°; O1-C2-N9-C10 60°; N9-C10-C11-C12 -105°; hydrogen bond O13-H···O1 2.01 Å,0.00
2,O1-C2-C3-O4 14°; C2-C3-O4-C5 91°; C3-O4-C5-F6 68°; O1-C2-N9-C10 -60°; N9-C10-C11-C12 104°; hydrogen bond O13-H···O1 1.99 Å,1.62
3,O1-C2-C3-O4 0°; C2-C3-O4-C5 96°; C3-O4-C5-F6 67°; O1-C2-N9-C10 79°; N9-C10-C11-C12 112°,8.04
4,O1-C2-C3-O4 11°; C2-C3-O4-C5 92°; C3-O4-C5-F6 -51°; O1-C2-N9-C10 -64°; N9-C10-C11-C12 101°,9.52